**Computed conformers (gas phase, atoms numbered as in the SMILES, hydrogens last, machine-learned potential, ±0.4 kJ/mol)**

**N#C[C@H](Cc1ccc(Cl)cc1)c1ccccc1**

| conformer | shape | ΔE (kJ/mol) |
| --- | --- | --- |
| 1 | C2-C3-C4-C5 -65°; C3-C4-C5-C6 -92°; C2-C3-C12-C13 29° | 0.0 |
| 2 | C2-C3-C4-C5 174°; C3-C4-C5-C6 94°; C2-C3-C12-C13 -143° | 0.8 |
| 3 | C2-C3-C4-C5 175°; C3-C4-C5-C6 -89°; C2-C3-C12-C13 -140° | 1.1 |

**N#C[C@H](Cc1ccc(F)cc1)c1cccs1**

| conformer | shape | ΔE (kJ/mol) |
| --- | --- | --- |
| 1 | C2-C3-C4-C5 -65°; C3-C4-C5-C6 -91°; C2-C3-C12-C13 21° | 0.0 |
| 2 | C2-C3-C4-C5 175°; C3-C4-C5-C6 -83°; C2-C3-C12-C13 -135° | 2.9 |
| 3 | C2-C3-C4-C5 174°; C3-C4-C5-C6 -88°; C2-C3-C12-C13 -133° | 2.9 |
| 4 | C2-C3-C4-C5 63°; C3-C4-C5-C6 -90°; C2-C3-C12-C13 12° | 3.6 |

**N#C[C@H](Cc1ccc(N)cc1)[C@@H]1CO1**

| conformer | shape | ΔE (kJ/mol) |
| --- | --- | --- |
| 1 | C2-C3-C4-C5 -65°; C3-C4-C5-C6 -94°; C7-C8-N9-H20 27°; C2-C3-C12-C13 -97° | 0.0 |
| 2 | C2-C3-C4-C5 -66°; C3-C4-C5-C6 -93°; C7-C8-N9-H20 -157°; C2-C3-C12-C13 -98° | 0.1 |
| 3 | C2-C3-C4-C5 65°; C3-C4-C5-C6 89°; C7-C8-N9-H20 -27°; C2-C3-C12-C13 -95° | 1.7 |
| 4 | C2-C3-C4-C5 -67°; C3-C4-C5-C6 -98°; C7-C8-N9-H20 -27°; C2-C3-C12-C13 23° | 3.7 |

**N#C[C@H](Cc1ccc([N+](=O)[O-])cc1)B(O)O**

| conformer | shape | ΔE (kJ/mol) |
| --- | --- | --- |
| 1 | C2-C3-C4-C5 -64°; C3-C4-C5-C6 84°; C7-C8-N9-O10 -1°; C2-C3-B14-O15 -1°; C3-B14-O15-H24 2° | 0.0 |
| 2 | C2-C3-C4-C5 65°; C3-C4-C5-C6 -88°; C7-C8-N9-O10 -179°; C2-C3-B14-O15 178°; C3-B14-O15-H24 180° | 2.5 |
| 3 | C2-C3-C4-C5 -64°; C3-C4-C5-C6 -89°; C7-C8-N9-O10 -1°; C2-C3-B14-O15 8°; C3-B14-O15-H24 0° | 17.3 |
| 4 | C2-C3-C4-C5 -66°; C3-C4-C5-C6 -96°; C7-C8-N9-O10 -178°; C2-C3-B14-O15 175°; C3-B14-O15-H24 178° | 20.0 |

**N#C[C@H](Cc1ccc([N+](=O)[O-])cc1)C(F)F**

| conformer | shape | ΔE (kJ/mol) |
| --- | --- | --- |
| 1 | C2-C3-C4-C5 -65°; C3-C4-C5-C6 -97°; C7-C8-N9-O10 -179°; C2-C3-C14-F15 -63° | 0.0 |
| 2 | C2-C3-C4-C5 66°; C3-C4-C5-C6 -90°; C7-C8-N9-O10 179°; C2-C3-C14-F15 69° | 0.5 |
| 3 | C2-C3-C4-C5 177°; C3-C4-C5-C6 -76°; C7-C8-N9-O10 -178°; C2-C3-C14-F15 -55° | 4.8 |
| 4 | C2-C3-C4-C5 65°; C3-C4-C5-C6 -90°; C7-C8-N9-O10 -1°; C2-C3-C14-F15 61° | 5.2 |
| 5 | C2-C3-C4-C5 -60°; C3-C4-C5-C6 -99°; C7-C8-N9-O10 -178°; C2-C3-C14-F15 60° | 7.1 |

**N#C[C@H](Cc1ccccc1)C1CC1**

| conformer | shape | ΔE (kJ/mol) |
| --- | --- | --- |
| 1 | C2-C3-C4-C5 174°; C3-C4-C5-C6 -79°; C2-C3-C11-C12 41° | 0.0 |
| 2 | C2-C3-C4-C5 -67°; C3-C4-C5-C6 -95°; C2-C3-C11-C12 -154° | 1.0 |
| 3 | C2-C3-C4-C5 63°; C3-C4-C5-C6 86°; C2-C3-C11-C12 -32° | 1.1 |
| 4 | C2-C3-C4-C5 -66°; C3-C4-C5-C6 -95°; C2-C3-C11-C12 36° | 1.4 |
| 5 | C2-C3-C4-C5 173°; C3-C4-C5-C6 -78°; C2-C3-C11-C12 -150° | 1.5 |